## Computed tautomers (gas phase, 298.15 K, ±1.5 kJ/mol)

tautomer A	tautomer B	ΔH (A to B) (kJ/mol)	ΔG (A to B) (kJ/mol)	B at equilibrium (%)
C=CCNC=C(C)O	C=CCNCC(C)=O	-27.0	-28.6	>99
C=CCNCC(=C)O	C=CCNCC(C)=O	-44.3	-49.8	>99
C=CCNC=CO	C=CCNCC=O	-24.4	-24.6	>99